Tautomers, calculated (isolated molecules, 298.15 K, ±0.5 to 1 kcal/mol)

| tautomer A | tautomer B | ΔH (A to B) (kcal/mol) | ΔG (A to B) (kcal/mol) | B at equilibrium (%) |
| --- | --- | --- | --- | --- |
| C=C(O)OCOC(=O)OC | COC(=O)OCOC(C)=O | -24.7 | -26.3 | >99 |
| CSC1=CC2=CC=CC([N+](=O)[O-])C2=N1 | CSc1cc2cccc([N+](=O)[O-])c2[nH]1 | -40.6 | -39.4 | >99 |
| CCN1CC(S(C)(=O)=O)C=C1O | CCN1CC(S(C)(=O)=O)CC1=O | -24.8 | -24.7 | >99 |
| CCc1c(C(=O)C(=O)c2n[nH]c(C#N)n2)ncc2nnncc12 | CCc1c(C(=O)C(=O)c2nnc(C#N)[nH]2)ncc2nnncc12 | 1.3 | 1.3 | 10 |
| CCc1c(C(=O)C(=O)c2nc(C#N)n[nH]2)ncc2nnncc12 | CCc1c(C(=O)C(=O)c2nnc(C#N)[nH]2)ncc2nnncc12 | 5.7 | 5.6 | <1 |
| CCc1c(C(=O)C(O)=C2N=NC(C#N)=N2)ncc2nnncc12 | CCc1c(C(=O)C(=O)c2nnc(C#N)[nH]2)ncc2nnncc12 | -18.0 | -18.2 | >99 |
| CCc1c(C(=O)C(=O)C2N=NC(C#N)=N2)ncc2nnncc12 | CCc1c(C(=O)C(=O)c2nnc(C#N)[nH]2)ncc2nnncc12 | -28.7 | -28.6 | >99 |